Isomers (calculated, gas phase, 298.15 K):

C4H4BrNO2 (±0.4 kcal/mol):

isomer             relative enthalpy (kcal/mol)
O=C(O)/C=C/C=N/Br  0.0
COc1coc(Br)n1      5.3
COc1cc(Br)no1      24.6

C9H14O2 (±0.2 kcal/mol):

isomer                 relative enthalpy (kcal/mol)
COC/C(=C\C(C)=O)C1CC1  0.0
COC/C(=C/C(C)=O)C1CC1  1.6

C7H10N4O2 (±0.2 kcal/mol):

isomer                relative enthalpy (kcal/mol)
CCOc1nnc(/C=N/O)cc1N  0.0
CCOc1nnc(/C=N\O)cc1N  1.0

C10H12N2O (±0.6 kcal/mol):

isomer                 relative enthalpy (kcal/mol)
NCCC(=C=O)c1ccc(N)cc1  0.0
CN(C)CC(=C=O)c1ccncc1  15.6

C9H6N8O2S2 (±0.9 kcal/mol):

isomer                                     relative enthalpy (kcal/mol)
O=C(Nc1ncnc(SCO)n1)c1cc2nnsc2nn1           0.0
O=S(=O)(c1cc(/N=N/c2ccnnn2)c[nH]1)c1ncns1  72.0

C12H17N (±0.6 kcal/mol):

isomer                        relative enthalpy (kcal/mol)
C[C@@H]1CCC[C@H](c2ccccc2)N1  0.0
c1ccc(C[C@@H]2CCCCN2)cc1      4.0
c1ccc(CC2CCNCC2)cc1           4.6
CC1CCN(c2ccccc2)CC1           5.7
CN1CCC(c2ccccc2)CC1           8.0
c1ccc(CN2CCCCC2)cc1           8.4
CC/C(Cc1ccc(C)cc1)=N\C        12.7
CCC/C(Cc1ccccc1)=N\C          14.7
C=C[C@@H](CN)Cc1ccc(C)cc1     17.0
Nc1ccc(CCC2CCC2)cc1           18.1
C=CCC[C@@H](CN)c1ccccc1       18.8
c1ccc(CCNCC2CC2)cc1           30.7

C11H14ClNO2 (±0.7 kcal/mol):

isomer                            relative enthalpy (kcal/mol)
CC(C)(CCl)c1ccc(N)c(C(=O)O)c1     0.0
CN(C)C[C@@H](C(=O)O)c1ccc(Cl)cc1  24.0
Nc1ccc([C@@H](O)CC(=O)CCCl)cc1    24.6
NC[C@@H](O)CC(=O)Cc1ccc(Cl)cc1    28.7
CO/C(CCl)=N/Cc1ccc(OC)cc1         54.8

C16H13F3O (±0.3 kcal/mol):

isomer                             relative enthalpy (kcal/mol)
FC(F)(F)Oc1ccc(/C=C/Cc2ccccc2)cc1  0.0
FC(F)(F)Oc1ccc(/C=C\Cc2ccccc2)cc1  1.6